Heats of reaction, calculated (isolated molecules, 298.15 K, ±2 kJ/mol)

reaction: ΔH (kJ/mol), Gibbs energy of reaction (kJ/mol)
CCc1cc(O)n[nH]1 + C -> CC + Cc1cc(O)n[nH]1: 9.4, 4.4